# Torsional profiles (computed, gas phase, the rest relaxed at each angle, atoms numbered as in the SMILES, hydrogens last, ±0.1 kcal/mol)

## COC(C)=N

| C1-O2-C3-C4 angle (degrees) | torsional energy (kcal/mol) |
| --- | --- |
| 0 | 8.7 |
| 30 | 8.9 |
| 60 | 10.4 |
| 90 | 10.8 |
| 120 | 7.9 |
| 150 | 2.5 |
| 180 | 0.0 |
| 210 | 2.5 |
| 240 | 7.9 |
| 270 | 10.8 |
| 300 | 10.4 |
| 330 | 8.9 |

## C#C[C@@H]1CC[C@@H]1c1ccc(C)cc1

| C5-C6-C7-C8 angle (degrees) | torsional energy (kcal/mol) |
| --- | --- |
| 0 | 0.2 |
| 30 | 0.2 |
| 60 | 1.5 |
| 90 | 2.6 |
| 120 | 0.8 |
| 150 | 0.0 |
| 180 | 0.2 |
| 210 | 0.2 |
| 240 | 1.7 |
| 270 | 2.6 |
| 300 | 1.0 |
| 330 | 0.0 |